# Electron affinities of radicals, computed (isolated molecules, 298.15 K, from a machine-learned potential, ±1.9 kJ/mol)

radical: anion, electron affinity (kJ/mol)
- CC(C)CC#CC[S]: CC(C)CC#CC[S-], 218
- [O]CCn1ncnn1: [O-]CCn1ncnn1, 244
- [C]#CC(C)F: [C-]#CC(C)F, 316